## Proton affinities, calculated (isolated molecules, 298.15 K, machine-learned potential, ±2 kJ/mol)

### Nc1ccc(CN(C=O)CCl)cc1

ion formed	atom	proton affinity (kJ/mol)
Nc1ccc(CN(C=[OH+])CCl)cc1	O	889
[NH3+]c1ccc(CN(C=O)CCl)cc1	N	878

### C=CCC=CCC(=O)OC

ion formed	atom	proton affinity (kJ/mol)
C=CCC=CCC(=[OH+])OC	O	856
C=CCC=CCC(=O)[OH+]C	O	794

### COC(=O)CCCCCSC

ion formed	atom	proton affinity (kJ/mol)
COC(=[OH+])CCCCCSC	O	902
COC(=O)CCCCC[SH+]C	S	871

### N#Cc1ncccc1CO

ion formed	atom	proton affinity (kJ/mol)
N#Cc1[nH+]cccc1CO	N	888
[NH+]#Cc1ncccc1CO	N	801
N#Cc1ncccc1C[OH2+]	O	776

### N#CC=C[SiH3]

ion formed	atom	proton affinity (kJ/mol)
[NH+]#CC=C[SiH3]	N	794

### C=Cc1ccc(N)cn1

ion formed	atom	proton affinity (kJ/mol)
C=Cc1ccc(N)c[nH+]1	N	963
C=Cc1ccc([NH3+])cn1	N	861

### C=CS(=O)(=O)CCc1ccc(OC)cc1

ion formed	atom	proton affinity (kJ/mol)
C=CS(=O)(=[OH+])CCc1ccc(OC)cc1	O	858
C=CS(=O)(=O)CCc1ccc([OH+]C)cc1	O	797

### CC(=O)NC=CCC(N)=O

ion formed	atom	proton affinity (kJ/mol)
CC(=[OH+])NC=CCC(N)=O	O	930
CC(=O)NC=CCC(N)=[OH+]	O	921